# Calculated conformers of CCOCc1ncco1 (isolated molecules, atoms numbered as in the SMILES, hydrogens last, ±0.1 kcal/mol)

| conformer | shape | energy above the lowest (kcal/mol) |
| --- | --- | --- |
| 1 | C1-C2-O3-C4 -177°; C2-O3-C4-C5 -67°; O3-C4-C5-N6 115° | 0.00 |
| 2 | C1-C2-O3-C4 179°; C2-O3-C4-C5 179°; O3-C4-C5-N6 112° | 0.84 |
| 3 | C1-C2-O3-C4 -63°; C2-O3-C4-C5 -57°; O3-C4-C5-N6 113° | 0.94 |
| 4 | C1-C2-O3-C4 176°; C2-O3-C4-C5 73°; O3-C4-C5-N6 93° | 1.10 |
| 5 | C1-C2-O3-C4 72°; C2-O3-C4-C5 174°; O3-C4-C5-N6 115° | 1.99 |